Bond strengths of COC(=O)C1C2C=CC21, calculated (isolated molecules, 298.15 K, from a machine-learned potential, ±2 kJ/mol)

| bond | radicals formed | bond dissociation enthalpy (kJ/mol) |
| --- | --- | --- |
| C-H | COC(=O)C1[C]2C=CC21 + hydrogen atom ([H]) | 476 |
| C-H | COC(=O)C1C2[C]=CC21 + hydrogen atom ([H]) | 463 |
| C-H | COC(=O)[C]1C2C=CC12 + hydrogen atom ([H]) | 435 |
| C-C | CO[C]=O + [CH]1C2C=CC12 | 420 |
| C-O | methoxy radical (C[O]) + O=[C]C1C2C=CC12 | 419 |
| C-H | [CH2]OC(=O)C1C2C=CC21 + hydrogen atom ([H]) | 416 |
| C-O | methyl radical ([CH3]) + [O]C(=O)C1C2C=CC21 | 369 |